Reaction energies, calculated (isolated molecules, 298.15 K, ±0.9 kcal/mol):

reaction                                                                                                     ΔH (kcal/mol)  Gibbs energy of reaction (kcal/mol)
O=C(CN[N+](=O)[O-])OCC(F)(F)F + chlorine, ClCl -> O=C(CN[N+](=O)[O-])OC(Cl)C(F)(F)F + hydrogen chloride, Cl  -25.0          -24.2
O=C(CN[N+](=O)[O-])OCC(F)(F)F + water, O -> O=C(O)CN[N+](=O)[O-] + OCC(F)(F)F                                1.5            -0.4
O=C(NC1OCCc2nnsc21)n1cnnn1 + chlorine, ClCl -> O=C(NC1OC(Cl)Cc2nnsc21)n1cnnn1 + hydrogen chloride, Cl        -31.3          -30.5
O=C(NC1OCCc2nnsc21)n1cnnn1 + chlorine, ClCl -> O=C(NC1(Cl)OCCc2nnsc21)n1cnnn1 + hydrogen chloride, Cl        -29.4          -28.2